Calculated enthalpies of isomers (isolated molecules, 298.15 K):

C7H13O3P (±0.2 kcal/mol):

isomer: relative enthalpy (kcal/mol)
- CP(C)C/C(O)=C\CC(=O)O: 3.0
- CP(C)C/C(O)=C/CC(=O)O: 0.0

C8H10ClN3O5 (±0.3 kcal/mol):

- C[C@@](Cl)(OC(=O)c1nnon1)[C@H](C=O)CCO: 0.1
- C[C@@](Cl)(OC(=O)c1nnon1)[C@@H](C=O)CCO: 0.0

C6H11NO4S (±0.2 kcal/mol):

- CCCC(=O)O/N=C\S(C)(=O)=O: 3.3
- CCCC(=O)O/N=C/S(C)(=O)=O: 0.0

C11H16O (±0.5 kcal/mol):

- C#C[C@@H](C=C)C[C@H](C=C)COC: 36.0
- C#C[C@@H](C=C)OC/C=C/C(C)C: 34.5
- C=CC(C=C)C[C@@H](C=C)[C@H]1CO1: 25.5
- C#C/C=C/OCC(=C)C(C)(C)C: 25.4
- C=C[C@@H](CC)OC/C=C/C#CC: 25.4
- C=C/C=C/CO[C@@H](C=C)C1CC1: 24.3
- C=C[C@@H](CO)C[C@H](C#CC)C=C: 22.4
- C=C(C#CC)CO/C=C/C(C)C: 22.3
- C=CC/C=C\OCC(=C)CC=C: 18.9
- C=C/C=C/CO[C@@H](C=C)CC=C: 17.7
- C=C[C@@H](C=O)C[C@@H](C=C)C1CC1: 9.2
- C=C[C@@H](C=O)C[C@H](C=C)C(=C)C: 0.0